**Calculated conformers of C(#Cn1ncc(NCc2ncsn2)n1)c1ccc2cnccc2c1 (isolated molecules, atoms numbered as in the SMILES, hydrogens last, machine-learned potential, ±0.1 kcal/mol)**

conformer: shape, ΔE (kcal/mol)
1: C5-C6-N7-C8 -169°; C6-N7-C8-C9 165°; N7-C8-C9-N10 169°, 0.00
2: C5-C6-N7-C8 -168°; C6-N7-C8-C9 165°; N7-C8-C9-N10 169°, 0.02
3: C5-C6-N7-C8 -167°; C6-N7-C8-C9 66°; N7-C8-C9-N10 36°, 0.28
4: C5-C6-N7-C8 24°; C6-N7-C8-C9 61°; N7-C8-C9-N10 56°, 0.57
5: C5-C6-N7-C8 21°; C6-N7-C8-C9 60°; N7-C8-C9-N10 55°, 0.57